A distorted molecule, calculated positions (pm) and forces (nN, ±0.014). Atoms in the order of the SMILES, hydrogens last

CC(C)(C)CC(=O)CCF

Energy above the relaxed shape: 248 zJ

C1: at (98.0, -191.2, 40.0); force (5.494, 4.716, 2.426)
C2: at (-27.4, -114.8, 59.8); force (2.176, 2.418, -0.293)
C3: at (-112.5, -185.7, 155.0); force (0.985, 1.052, 5.874)
C4: at (-94.9, -103.3, -68.3); force (-5.882, -0.185, -3.851)
C5: at (5.9, 29.7, 112.9); force (-9.081, 0.709, 0.199)
C6: at (73.3, 124.6, 28.8); force (4.019, 0.214, -6.760)
O7: at (194.9, 112.8, 12.3); force (-1.221, 0.816, 1.100)
C8: at (-0.5, 225.8, -72.4); force (0.611, -2.293, 6.478)
C9: at (76.3, 253.8, -191.9); force (2.807, 2.230, -0.529)
F10: at (74.5, 145.0, -276.5); force (0.415, -0.151, -0.011)
H11: at (76.4, -286.5, 12.2); force (-0.573, -4.386, -1.615)
H12: at (160.7, -192.9, 135.1); force (-1.438, -0.317, -1.432)
H13: at (167.0, -138.3, -30.6); force (-1.117, -1.099, 0.341)
H14: at (-53.4, -188.6, 256.1); force (-2.259, -0.138, -2.387)
H15: at (-205.2, -132.6, 167.0); force (-0.732, 0.536, 0.708)
H16: at (-139.6, -284.6, 129.9); force (0.194, -1.846, -0.941)
H17: at (-199.6, -51.4, -58.6); force (3.076, -0.773, -0.270)
H18: at (-36.2, -56.1, -146.1); force (0.069, 0.540, -0.101)
H19: at (-125.5, -202.3, -111.4); force (0.814, 0.861, 0.827)
H20: at (54.5, 23.7, 201.6); force (2.883, -0.698, 4.288)
H21: at (-98.1, 79.5, 143.1); force (2.753, -1.698, -0.995)
H22: at (-7.7, 310.5, -1.5); force (-0.779, 0.315, -1.438)
H23: at (-94.8, 181.7, -95.2); force (-1.504, 0.137, -0.082)
H24: at (181.4, 285.8, -164.6); force (-1.555, -1.244, -0.857)
H25: at (30.3, 337.2, -242.9); force (-0.149, 0.282, -0.681)